Bonds broken and formed (computed, gas phase, 298.15 K, bond dissociation enthalpies in kJ/mol, machine-learned potential, ±2 kJ/mol)

COC(=O)CC=NCC=O + Br → O=CBr + CN=CCC(=O)OC: ΔH 5 kJ/mol
  broken: C-C in COC(=O)CC=NCC=O 296, Br-H in Br 365
  formed: C-Br in O=CBr 283, C-H in CN=CCC(=O)OC 373

COC(=O)CC=NCCO + ClCl → COC(=O)CC=NCCl + OCCl: ΔH -84 kJ/mol
  broken: C-C in COC(=O)CC=NCCO 322, Cl-Cl in ClCl 242
  formed: C-Cl in COC(=O)CC=NCCl 300, C-Cl in OCCl 348

COC(=O)CC=NCCl + [H][H] → C=NCCl + COC(C)=O: ΔH -23 kJ/mol
  broken: C-C in COC(=O)CC=NCCl 365, H-H in [H][H] 435
  formed: C-H in C=NCCl 411, C-H in COC(C)=O 412